# Conformers (computed, gas phase, atoms numbered as in the SMILES, hydrogens last, machine-learned potential, ±0.1 kcal/mol)

## CCC/C(=N/C)OC

conformer: shape | ΔE (kcal/mol)
- 1: C1-C2-C3-C4 -179°; C2-C3-C4-N5 0°; C3-C4-O7-C8 -1° | 0.00
- 2: C1-C2-C3-C4 73°; C2-C3-C4-N5 9°; C3-C4-O7-C8 1° | 0.18
- 3: C1-C2-C3-C4 -179°; C2-C3-C4-N5 -97°; C3-C4-O7-C8 18° | 0.59
- 4: C1-C2-C3-C4 65°; C2-C3-C4-N5 -102°; C3-C4-O7-C8 25° | 0.74
- 5: C1-C2-C3-C4 64°; C2-C3-C4-N5 77°; C3-C4-O7-C8 -16° | 1.51

## CCC/C(=N\C)OC

- 1: C1-C2-C3-C4 -62°; C2-C3-C4-N5 112°; C3-C4-O7-C8 179° | 0.00
- 2: C1-C2-C3-C4 -180°; C2-C3-C4-N5 -94°; C3-C4-O7-C8 -177° | 0.05
- 3: C1-C2-C3-C4 -177°; C2-C3-C4-N5 163°; C3-C4-O7-C8 -179° | 0.88

## C[C@H](C=O)[S@@](C)=O

- 1: C1-C2-C3-O4 -6°; C1-C2-S5-C6 70° | 0.00
- 2: C1-C2-C3-O4 150°; C1-C2-S5-C6 -160° | 0.19
- 3: C1-C2-C3-O4 -27°; C1-C2-S5-C6 -177° | 1.36

## CN(C)N1CCN(C(C)(C)C)CC1

- 1: C1-N2-N4-C5 43°; C6-N7-C8-C9 61°; N2 on N4 equatorial; C8 on N7 equatorial | 0.00
- 2: C1-N2-N4-C5 -64°; C6-N7-C8-C9 62°; N2 on N4 equatorial; C8 on N7 equatorial | 3.55

## O/N=C/[C@H]1C[C@@H]2CCNNC[C@H]2C1

- 1: H14-O1-N2-C3 180°; N2-C3-C4-C5 124° | 0.00
- 2: H14-O1-N2-C3 180°; N2-C3-C4-C5 -121° | 0.32
- 3: H14-O1-N2-C3 -180°; N2-C3-C4-C5 125° | 0.34
- 4: H14-O1-N2-C3 179°; N2-C3-C4-C5 4° | 0.50
- 5: H14-O1-N2-C3 180°; N2-C3-C4-C5 -120° | 0.71

## O/N=C/[C@H]1C[C@@H]2CCNNC[C@@H]2C1

- 1: H14-O1-N2-C3 180°; N2-C3-C4-C5 122° | 0.00
- 2: H14-O1-N2-C3 179°; N2-C3-C4-C5 -121° | 0.27
- 3: H14-O1-N2-C3 180°; N2-C3-C4-C5 -120° | 0.80
- 4: H14-O1-N2-C3 180°; N2-C3-C4-C5 -119° | 2.45
- 5: H14-O1-N2-C3 -180°; N2-C3-C4-C5 124° | 2.49